**Effects of one substituent (calculated, isolated molecules, 298.15 K, ±0.03 eV)**

Bond dissociation enthalpy:

substituent	molecule	product	bond dissociation enthalpy (eV)
dimethylamino	CN(C)c1cccc(C(=O)OCC(C)(C)C)c1	CN(C)c1[c]ccc(C(=O)OCC(C)(C)C)c1 + [H]	4.826
tert-butyl	CC(C)(C)COC(=O)c1cccc(C(C)(C)C)c1	CC(C)(C)COC(=O)c1cc[c]c(C(C)(C)C)c1 + [H]	4.830
carbamoyl	CC(C)(C)COC(=O)c1cccc(C(N)=O)c1	CC(C)(C)COC(=O)c1cc[c]c(C(N)=O)c1 + [H]	4.830
mercapto	CC(C)(C)COC(=O)c1cccc(S)c1	CC(C)(C)COC(=O)c1cc[c]c(S)c1 + [H]	4.903
acetamido	CC(=O)Nc1cccc(C(=O)OCC(C)(C)C)c1	CC(=O)Nc1[c]ccc(C(=O)OCC(C)(C)C)c1 + [H]	4.915
methylthio	CSc1cccc(C(=O)OCC(C)(C)C)c1	CSc1[c]ccc(C(=O)OCC(C)(C)C)c1 + [H]	4.916
formyl	CC(C)(C)COC(=O)c1cccc(C=O)c1	CC(C)(C)COC(=O)c1cc[c]c(C=O)c1 + [H]	4.927
acetoxy	CC(=O)Oc1cccc(C(=O)OCC(C)(C)C)c1	CC(=O)Oc1[c]ccc(C(=O)OCC(C)(C)C)c1 + [H]	4.933
hydroxy	CC(C)(C)COC(=O)c1cccc(O)c1	CC(C)(C)COC(=O)c1cc[c]c(O)c1 + [H]	4.936
carboxy	CC(C)(C)COC(=O)c1cccc(C(=O)O)c1	CC(C)(C)COC(=O)c1cc[c]c(C(=O)O)c1 + [H]	4.944
bromo	CC(C)(C)COC(=O)c1cccc(Br)c1	CC(C)(C)COC(=O)c1cc[c]c(Br)c1 + [H]	4.949
trifluoromethyl	CC(C)(C)COC(=O)c1cccc(C(F)(F)F)c1	CC(C)(C)COC(=O)c1cc[c]c(C(F)(F)F)c1 + [H]	4.957

substituent	molecule	product	bond dissociation enthalpy (eV)
methoxy	COCOc1cccc(CO)c1	COCOc1c[c]cc(CO)c1 + [H]	4.872
benzyl	OCc1cccc(OCCc2ccccc2)c1	OCc1c[c]cc(OCCc2ccccc2)c1 + [H]	4.876
acetoxy	CC(=O)OCOc1cccc(CO)c1	CC(=O)OCOc1c[c]cc(CO)c1 + [H]	4.877
dimethylamino	CN(C)COc1cccc(CO)c1	CN(C)COc1c[c]cc(CO)c1 + [H]	4.878
aminomethyl	NCCOc1cccc(CO)c1	NCCOc1c[c]cc(CO)c1 + [H]	4.879
phenyl	OCc1cccc(OCc2ccccc2)c1	OCc1c[c]cc(OCc2ccccc2)c1 + [H]	4.880
cyclopropyl	OCc1cccc(OCC2CC2)c1	OCc1c[c]cc(OCC2CC2)c1 + [H]	4.881
isopropyl	CC(C)COc1cccc(CO)c1	CC(C)COc1c[c]cc(CO)c1 + [H]	4.881
fluoro	OCc1cccc(OCF)c1	OCc1c[c]cc(OCF)c1 + [H]	4.882
methylthio	CSCOc1cccc(CO)c1	CSCOc1c[c]cc(CO)c1 + [H]	4.884
trifluoromethyl	OCc1cccc(OCC(F)(F)F)c1	OCc1c[c]cc(OCC(F)(F)F)c1 + [H]	4.895
nitro	O=[N+]([O-])COc1cccc(CO)c1	O=[N+]([O-])COc1c[c]cc(CO)c1 + [H]	4.902

Deprotonation enthalpy:

substituent	molecule	product	deprotonation enthalpy (eV)
nitro	O=[N+]([O-])CCCCC1CC1	O=[N+]([O-])[CH-]CCCC1CC1	15.400
formyl	O=CCCCCC1CC1	O=C[CH-]CCCC1CC1	15.638
acetyl	CC(=O)CCCCC1CC1	CC(=O)[CH-]CCCC1CC1	15.862
methylsulfonyl	CS(=O)(=O)CCCCC1CC1	CS(=O)(=O)[CH-]CCCC1CC1	15.889
carboxy	O=C(O)CCCCC1CC1	O=C(O)[CH-]CCCC1CC1	15.982
methoxycarbonyl	COC(=O)CCCCC1CC1	COC(=O)[CH-]CCCC1CC1	16.080
cyano	N#CCCCCC1CC1	N#C[CH-]CCCC1CC1	16.193
carbamoyl	NC(=O)CCCCC1CC1	NC(=O)[CH-]CCCC1CC1	16.204